**Electron affinities of radicals (calculated, isolated molecules, 298.15 K, ±0.5 kcal/mol)**

radical	anion	electron affinity (kcal/mol)
CCc1cnccc1C[O]	CCc1cnccc1C[O-]	55.8
[CH2]C(=O)Oc1ccncc1CC	[CH2-]C(=O)Oc1ccncc1CC	57.4
CN(C)c1ccncc1[O]	CN(C)c1ccncc1[O-]	51.1
[CH2]S(=O)(=O)c1cnccc1N(C)C	[CH2-]S(=O)(=O)c1cnccc1N(C)C	56.8
CN(C)c1cnccc1C([O])=O	CN(C)c1cnccc1C(=O)[O-]	82.2